Computed geometry of FC(F)c1nc2ccccc2nc1/N=C\c1ccncn1, C14H9F2N5 (gas phase, Å, at the energy minimum)

Rotational constants (GHz): 0.465, 0.247, 0.195

30
FC(F)c1nc2ccccc2nc1/N=C\c1ccncn1
C 1.328 -0.371 -4.219
F -0.453 2.642 1.644
H 1.970 -0.310 -5.086
C 0.673 -1.586 -3.921
C -1.851 -0.095 2.081
C -0.150 -1.690 -2.827
N -2.189 0.302 0.925
C -0.380 -1.057 3.827
C -0.510 -0.512 2.556
C -0.660 1.612 -0.471
N 1.962 -1.260 3.443
H 2.581 -0.571 1.604
C 0.898 -1.424 4.226
N 0.548 -0.336 1.757
H 0.822 -2.441 -4.564
N 0.125 1.742 -1.501
F -2.156 3.207 0.404
H -0.662 -2.610 -2.581
H 1.634 1.671 -3.618
N -1.163 -0.694 -0.899
C -0.346 -0.575 -1.985
C -0.848 2.852 0.358
C 1.150 0.727 -3.414
C -1.293 0.362 -0.148
H -2.636 -0.133 2.832
C 1.723 -0.717 2.246
H 1.076 -1.860 5.201
C 0.309 0.639 -2.286
H -0.270 3.673 -0.057
H -1.235 -1.189 4.474